## Computed electron affinities of radicals (isolated molecules, 298.15 K, ±0.6 kcal/mol)

{"radical": "O=C([N]c1cnccn1)c1ncn[nH]1", "anion": "O=C([N-]c1cnccn1)c1ncn[nH]1", "electron_affinity_kcal_per_mol": 81.4}
{"radical": "O=C(Nc1cnccn1)C1=NC=N[N]1", "anion": "O=C(Nc1cnccn1)c1ncn[n-]1", "electron_affinity_kcal_per_mol": 98.4}
{"radical": "[O]CCNc1cccc(Cc2ccccc2)c1", "anion": "[O-]CCNc1cccc(Cc2ccccc2)c1", "electron_affinity_kcal_per_mol": 56.8}
{"radical": "OCC[N]c1cccc(Cc2ccccc2)c1", "anion": "OCC[N-]c1cccc(Cc2ccccc2)c1", "electron_affinity_kcal_per_mol": 47.5}
{"radical": "[CH2]C(=O)C=CP(C)(C)=O", "anion": "[CH2-]C(=O)C=CP(C)(C)=O", "electron_affinity_kcal_per_mol": 59.5}
{"radical": "[CH2]C(=O)c1ccncc1SC", "anion": "[CH2-]C(=O)c1ccncc1SC", "electron_affinity_kcal_per_mol": 55.6}
{"radical": "[O]C(=O)CC=Cc1cccc(O)c1", "anion": "O=C([O-])CC=Cc1cccc(O)c1", "electron_affinity_kcal_per_mol": 88.3}
{"radical": "O=C(O)[CH]C=Cc1cccc(O)c1", "anion": "O=C(O)[CH-]C=Cc1cccc(O)c1", "electron_affinity_kcal_per_mol": 48.3}
{"radical": "[O]c1cccc(C=CCC(=O)O)c1", "anion": "O=C(O)CC=Cc1cccc([O-])c1", "electron_affinity_kcal_per_mol": 59.2}
{"radical": "N#C[C]1C=CCCC1[SiH3]", "anion": "N#C[C-]1C=CCCC1[SiH3]", "electron_affinity_kcal_per_mol": 37.6}